**Computed isomers of C6H10O5 (isolated molecules, 298.15 K, machine-learned potential, ±2 kJ/mol)**

{"isomer": "COCCC(=O)OOC(C)=O", "enthalpy_above_the_lowest_of_these_kj_per_mol": 254}
{"isomer": "COCC(=O)OCC(=O)OC", "enthalpy_above_the_lowest_of_these_kj_per_mol": 66}
{"isomer": "COC(=O)COC(=O)CCO", "enthalpy_above_the_lowest_of_these_kj_per_mol": 0}